## Starfish cut from cubic boron nitride, B11H28N11, heated, 1.5 ps at each temperature, calculated

temperature (K),bonds left from before heating,pieces,outcome
300,100%,1,holds its shape
700,100%,1,holds its shape
1100,100%,1,holds its shape
1600,100%,1,holds its shape
2200,79%,3,loses a piece

Pieces at the end of 2200 K: B8H18N8, B2H5N and BH5N2

Relaxed (Å):
B -3.67 0.02 0.04
N -2.69 -0.89 -0.86
N -2.69 0.91 0.90
B -1.86 -1.81 0.04
B -1.83 0.01 -1.82
B -1.82 0.04 1.86
B -1.83 1.84 -0.01
N -0.91 -2.69 -0.91
N -0.87 -0.91 -2.71
N -0.92 -0.88 0.87
N -0.89 0.90 -0.92
B 0.02 -1.84 -1.88
B 0.01 -0.03 -3.69
B -0.03 -0.01 -0.04
B -0.03 1.78 -1.85
N 0.90 -0.90 -0.96
N 0.91 0.87 -2.71
N 0.92 0.90 0.86
N 0.91 2.68 -0.88
B 1.83 -0.03 -1.87
B 1.85 1.85 0.04
N 2.70 0.92 -0.90
H -4.34 0.71 -0.69
H -4.33 -0.70 0.74
H -3.34 -1.43 -1.42
H -3.28 1.50 1.47
H -2.50 -2.55 0.73
H -2.52 0.67 -2.54
H -1.07 0.73 2.53
H -2.48 -0.69 2.56
H -1.12 2.54 0.73
H -2.49 2.54 -0.72
H -1.49 -3.30 -1.47
H -0.36 -3.33 -0.35
H -1.46 -1.46 -3.33
H -0.37 -1.46 1.50
H 0.72 -2.58 -2.53
H 0.75 -0.74 -4.33
H -0.68 0.68 -4.36
H -0.66 2.53 -2.54
H 1.49 -1.51 -0.40
H 1.45 1.44 -3.35
H 0.27 1.44 1.44
H 1.46 0.34 1.52
H 0.25 3.20 -0.30
H 1.42 3.37 -1.42
H 2.60 -0.69 -2.51
H 2.55 2.53 0.75
H 3.34 0.36 -0.35
H 3.31 1.49 -1.48

---

## Windmill cut from different solids and heated, 1.5 ps at each temperature

cut from,atoms,300 K,700 K,1100 K,1600 K,2200 K
magnesium oxide,Mg18O18,loses its shape without heat,loses its shape without heat,loses its shape without heat,loses its shape without heat,loses its shape without heat
copper chloride,Cu10Cl10,loses its shape without heat,loses its shape without heat,loses its shape without heat,loses its shape without heat,loses its shape without heat
lithium fluoride,Li18F18,bends but holds,bends but holds,loses its order,loses its order,loses its order
germanium,Ge27H34,holds its shape,holds its shape,holds its shape,holds its shape,breaks up
zinc oxide,Zn13O13,loses its shape without heat,loses its shape without heat,loses its shape without heat,loses its shape without heat,loses its shape without heat
diamond,C14H22,holds its shape,holds its shape,holds its shape,holds its shape,holds its shape
copper,Cu34,loses its shape without heat,loses its shape without heat,loses its shape without heat,loses its shape without heat,loses its shape without heat
calcium oxide,Ca20O20,loses its shape without heat,loses its shape without heat,loses its shape without heat,loses its shape without heat,loses its shape without heat
cubic boron nitride,B13H32N13,bends but holds,holds its shape,loses a piece,breaks up,breaks up
silicon carbide,C11H34Si11,holds its shape,holds its shape,holds its shape,holds its shape,bends but holds
silver,Ag36,loses its shape without heat,loses its shape without heat,loses its shape without heat,loses its shape without heat,loses its shape without heat
potassium bromide,K18Br18,bends but holds,bends but holds,rearranges,loses its order,loses its order
gold,Au44,loses its shape without heat,loses its shape without heat,loses its shape without heat,loses its shape without heat,loses its shape without heat
silicon,H34Si22,holds its shape,holds its shape,holds its shape,holds its shape,holds its shape
table salt,Na15Cl15,loses its shape without heat,loses its shape without heat,loses its shape without heat,loses its shape without heat,loses its shape without heat
gallium nitride,Ga13N13,bends but holds,bends but holds,bends but holds,bends but holds,loses a piece
silver chloride,Ag20Cl20,loses its shape without heat,loses its shape without heat,loses its shape without heat,loses its shape without heat,loses its shape without heat